Calculated geometry and vibrations (gas phase, Å, at the energy minimum):

**COC(=O)C(=O)CCC(=O)OC(F)(F)F, C7H7F3O5**

Vibrational wavenumbers, cm⁻¹: 17, 25, 33, 55, 90, 117, 133, 149, 154, 163, 251, 266, 295, 351, 383, 411, 428, 432, 519, 548, 557, 636, 647, 698, 724, 753, 840, 874, 919, 966, 970, 1002, 1070, 1113, 1159, 1185, 1204, 1221, 1242, 1261, 1269, 1294, 1338, 1400, 1422, 1446, 1460, 1482, 1498, 1505, 1780, 1792, 1858, 3068, 3070, 3074, 3112, 3128, 3153, 3192
Zero-point energy: 93.2 kcal/mol
Entropy at 298.15 K (vibrations below 60 cm^-1 counted as 60): 520.6 J/(mol K)
Rotational constants (GHz): 1.586, 0.233, 0.222

22
C7H7F3O5
C -2.5502 2.2727 -2.8469
O -1.4587 1.5036 -2.3206
C -1.1848 1.7469 -1.0494
O -1.7596 2.5369 -0.3426
C -0.0125 0.9024 -0.5357
O 0.6505 0.2289 -1.2824
C 0.2451 1.0161 0.9443
C 1.3328 0.0600 1.3847
C 0.8821 -1.3654 1.2548
O -0.2282 -1.7520 1.0656
O 1.9685 -2.2064 1.4211
C 1.7522 -3.5576 1.3590
F 0.9192 -3.9702 2.3002
F 1.2855 -3.9319 0.1817
F 2.9241 -4.1357 1.5528
H -2.3149 3.3325 -2.8007
H -3.4526 2.0791 -2.2738
H -2.6647 1.9456 -3.8727
H 0.5184 2.0501 1.1604
H -0.6908 0.8358 1.4724
H 2.2410 0.1840 0.7981
H 1.5976 0.2246 2.4297

**COC(=O)[C@H](Cl)C(C)(C)c1nnc(OC(N)=O)s1, C9H12ClN3O4S**

Vibrational wavenumbers, cm⁻¹: 12, 32, 47, 58, 70, 80, 111, 116, 125, 154, 162, 178, 210, 217, 252, 255, 269, 276, 292, 323, 343, 359, 378, 407, 455, 510, 542, 595, 603, 651, 660, 685, 697, 717, 760, 770, 795, 818, 903, 924, 962, 987, 999, 1039, 1066, 1093, 1119, 1143, 1165, 1186, 1211, 1229, 1258, 1282, 1289, 1304, 1368, 1388, 1401, 1424, 1480, 1492, 1497, 1498, 1501, 1506, 1516, 1524, 1525, 1624, 1798, 1835, 3040, 3046, 3067, 3120, 3123, 3130, 3140, 3151, 3161, 3185, 3635, 3776
Zero-point energy: 138.8 kcal/mol
Entropy at 298.15 K (vibrations below 60 cm^-1 counted as 60): 603.0 J/(mol K)
Rotational constants (GHz): 0.707, 0.191, 0.168

30
C9H12ClN3O4S
C 3.3920 2.4232 -1.0971
O 3.1757 1.3449 -0.1787
C 2.2922 0.4381 -0.5941
O 1.7027 0.4935 -1.6421
C 2.1554 -0.6695 0.4372
Cl 3.5568 -1.7642 0.2128
C 0.8216 -1.4349 0.3784
C 0.7230 -2.3486 1.6071
C 0.6522 -2.2702 -0.8906
C -0.2633 -0.3895 0.4864
N -0.0940 0.7252 1.1304
N -1.2163 1.5140 1.1468
C -2.1911 0.9492 0.5144
O -3.3704 1.6155 0.4486
C -4.4329 1.0493 -0.2060
N -5.4847 1.8833 -0.1259
O -4.4049 -0.0249 -0.7455
S -1.8469 -0.5950 -0.1797
H 3.7591 2.0396 -2.0453
H 2.4634 2.9632 -1.2616
H 4.1305 3.0605 -0.6262
H 2.2794 -0.2269 1.4204
H 1.5073 -3.1030 1.5767
H 0.8193 -1.7714 2.5260
H -0.2426 -2.8533 1.6160
H 0.6900 -1.6522 -1.7827
H 1.4375 -3.0209 -0.9438
H -0.3036 -2.7952 -0.8567
H -6.3210 1.6319 -0.6144
H -5.3861 2.7887 0.2894

**CP(C)C[C@H](C(=O)O)[C@@H]1CO1, C7H13O3P**

Vibrational wavenumbers, cm⁻¹: 28, 29, 69, 78, 106, 151, 188, 203, 208, 226, 247, 283, 305, 370, 464, 482, 608, 652, 682, 713, 730, 770, 809, 824, 853, 868, 890, 930, 936, 965, 1006, 1038, 1099, 1115, 1156, 1160, 1172, 1212, 1254, 1289, 1304, 1318, 1324, 1333, 1404, 1454, 1467, 1469, 1475, 1478, 1482, 1537, 1816, 3017, 3023, 3025, 3073, 3088, 3112, 3113, 3113, 3125, 3128, 3149, 3210, 3763
Zero-point energy: 122.9 kcal/mol
Entropy at 298.15 K (vibrations below 60 cm^-1 counted as 60): 481.0 J/(mol K)
Rotational constants (GHz): 1.233, 0.627, 0.506

24
C7H13O3P
C 2.1773 0.8166 -0.6590
P 1.3905 -0.8282 -0.4269
C 2.5667 -1.5365 0.7916
C 0.0641 -0.3462 0.7692
C -1.0959 0.4290 0.1250
C -2.0288 0.8685 1.2290
O -2.8629 0.1722 1.7446
O -1.7899 2.1362 1.6193
C -1.8520 -0.4192 -0.8593
C -1.5539 -0.3565 -2.2843
O -2.7152 0.2887 -1.7493
H 2.3764 1.3081 0.2950
H 1.5396 1.4608 -1.2636
H 3.1173 0.6880 -1.1946
H 2.7384 -0.8600 1.6306
H 2.1767 -2.4804 1.1705
H 3.5176 -1.7398 0.3009
H -0.3315 -1.2597 1.2203
H 0.5061 0.2504 1.5728
H -0.7242 1.3199 -0.3816
H -2.4048 2.3172 2.3419
H -2.2821 -1.3271 -0.4516
H -1.7519 -1.2166 -2.9097
H -0.7777 0.3147 -2.6308

**C[C@H]([C@H](O)CC1(C(=O)O)CCCCC1)[C@H](C)c1cccnn1, C17H26N2O3**

Vibrational wavenumbers, cm⁻¹: 28, 39, 52, 61, 78, 95, 110, 134, 160, 172, 181, 189, 205, 213, 232, 247, 260, 288, 301, 312, 350, 378, 382, 401, 412, 415, 444, 454, 519, 521, 540, 555, 571, 601, 638, 652, 672, 717, 727, 766, 774, 780, 797, 822, 834, 852, 865, 879, 899, 929, 950, 960, 965, 976, 1012, 1016, 1020, 1042, 1048, 1056, 1059, 1073, 1085, 1100, 1108, 1114, 1122, 1132, 1135, 1161, 1179, 1184, 1191, 1206, 1217, 1229, 1252, 1269, 1287, 1298, 1310, 1318, 1325, 1336, 1355, 1356, 1372, 1376, 1385, 1389, 1392, 1403, 1404, 1414, 1418, 1429, 1443, 1468, 1472, 1474, 1477, 1491, 1496, 1500, 1502, 1508, 1509, 1512, 1517, 1602, 1628, 1795, 2958, 3015, 3020, 3022, 3025, 3031, 3043, 3044, 3047, 3054, 3074, 3075, 3076, 3091, 3092, 3098, 3098, 3110, 3116, 3128, 3167, 3190, 3199, 3213, 3623, 3769
Zero-point energy: 262.6 kcal/mol
Entropy at 298.15 K (vibrations below 60 cm^-1 counted as 60): 623.7 J/(mol K)
Rotational constants (GHz): 0.658, 0.150, 0.144

48
C17H26N2O3
C -1.8541 -1.2298 -0.9655
C -0.6594 -0.2846 -1.0915
C -0.6795 0.7265 0.0671
O 0.2606 1.7762 -0.0865
C -0.4670 0.1206 1.4570
C 0.7927 -0.7284 1.7608
C 0.6139 -2.1272 1.1911
O 1.2393 -2.6245 0.2886
O -0.3729 -2.8168 1.8152
C 0.8914 -0.8410 3.2965
C 2.1291 -1.6037 3.7517
C 3.3907 -0.9281 3.2273
C 3.3463 -0.8159 1.7080
C 2.0851 -0.1037 1.2215
C -0.6522 0.3460 -2.5100
C 0.7301 0.8163 -2.9649
C -1.7006 1.4175 -2.6855
C -2.8963 1.1684 -3.3692
C -3.8015 2.1974 -3.4813
C -3.4532 3.4162 -2.9026
N -2.3103 3.6175 -2.2570
N -1.4406 2.6147 -2.1547
H -1.8836 -1.7278 0.0015
H -1.8179 -2.0013 -1.7349
H -2.7927 -0.6815 -1.0800
H 0.2602 -0.8686 -1.0315
H -1.6885 1.1628 0.0932
H -0.1145 2.3698 -0.7561
H -1.3446 -0.4634 1.7382
H -0.4329 0.9758 2.1345
H -0.4039 -3.6769 1.3776
H 0.9444 0.1801 3.6842
H -0.0180 -1.2926 3.6918
H 2.0865 -2.6352 3.3875
H 2.1451 -1.6577 4.8413
H 4.2782 -1.4796 3.5410
H 3.4640 0.0719 3.6659
H 3.3905 -1.8144 1.2701
H 4.2203 -0.2730 1.3452
H 2.0981 0.9381 1.5478
H 2.0648 -0.0807 0.1338
H -0.9438 -0.4658 -3.1828
H 1.1102 1.6246 -2.3498
H 1.4316 -0.0153 -2.9010
H 0.6939 1.1533 -4.0012
H -3.0851 0.1911 -3.7904
H -4.7451 2.0785 -3.9936
H -4.1087 4.2741 -2.9484

**C[C@H]([C@@H](C)c1cccnn1)[C@H](O)CC1(C(=O)O)CCCCC1, C17H26N2O3**

Vibrational wavenumbers, cm⁻¹: 22, 28, 47, 53, 64, 83, 99, 111, 137, 148, 186, 200, 226, 240, 257, 274, 287, 296, 308, 318, 365, 368, 375, 376, 385, 408, 420, 444, 461, 496, 528, 562, 569, 584, 598, 631, 641, 653, 729, 772, 784, 798, 799, 828, 833, 861, 866, 882, 914, 937, 953, 958, 966, 982, 989, 1012, 1017, 1041, 1055, 1063, 1064, 1078, 1082, 1089, 1108, 1117, 1134, 1140, 1153, 1162, 1169, 1175, 1177, 1189, 1199, 1228, 1248, 1268, 1279, 1297, 1310, 1314, 1318, 1339, 1348, 1357, 1365, 1376, 1382, 1386, 1392, 1400, 1403, 1408, 1415, 1421, 1430, 1433, 1469, 1481, 1485, 1493, 1496, 1499, 1500, 1502, 1514, 1517, 1524, 1599, 1628, 1774, 2996, 3012, 3016, 3022, 3026, 3029, 3034, 3036, 3041, 3046, 3049, 3076, 3078, 3083, 3086, 3107, 3109, 3111, 3115, 3137, 3146, 3188, 3195, 3211, 3758, 3788
Zero-point energy: 262.2 kcal/mol
Entropy at 298.15 K (vibrations below 60 cm^-1 counted as 60): 629.8 J/(mol K)
Rotational constants (GHz): 0.400, 0.203, 0.165

48
C17H26N2O3
C 1.7561 -3.3753 0.0182
C 1.5903 -1.8727 0.2345
C 1.5658 -1.5070 1.7370
C 2.5413 -2.3391 2.5783
C 1.8661 -0.0530 2.0107
C 3.0398 0.5594 1.5553
C 3.2373 1.8805 1.8775
C 2.2519 2.5027 2.6433
N 1.1611 1.8803 3.0737
N 0.9721 0.5983 2.7565
C 0.3223 -1.4134 -0.5097
O 0.4195 -1.7466 -1.8923
C -0.0129 0.0603 -0.3319
C -1.2086 0.5762 -1.1510
C -0.8150 0.5646 -2.6193
O 0.2514 0.9609 -3.0323
O -1.7631 0.1139 -3.4571
C -1.4128 2.0552 -0.7570
C -2.6915 2.6566 -1.3245
C -3.9017 1.8602 -0.8518
C -3.7887 0.4041 -1.2869
C -2.4748 -0.2324 -0.8311
H 1.6550 -3.6088 -1.0380
H 0.9859 -3.9266 0.5620
H 2.7270 -3.7296 0.3579
H 2.4398 -1.3636 -0.2379
H 0.5565 -1.6839 2.1191
H 2.2811 -3.3942 2.5658
H 2.5197 -1.9957 3.6118
H 3.5635 -2.2369 2.2095
H 3.7593 0.0066 0.9677
H 4.1136 2.4245 1.5565
H 2.3314 3.5410 2.9330
H -0.5093 -2.0199 -0.1396
H 1.0034 -1.1039 -2.3078
H -0.2497 0.2465 0.7147
H 0.8622 0.6683 -0.5803
H -1.3744 0.1595 -4.3405
H -0.5338 2.6241 -1.0645
H -1.4589 2.0944 0.3353
H -2.6561 2.6566 -2.4181
H -2.7715 3.6984 -1.0116
H -4.8234 2.2963 -1.2392
H -3.9558 1.9158 0.2399
H -4.6169 -0.1762 -0.8769
H -3.8671 0.3470 -2.3717
H -2.5023 -0.3367 0.2589
H -2.3853 -1.2367 -1.2461

**COC(=O)[C@H](O)COc1ccccc1, C10H12O4**

Vibrational wavenumbers, cm⁻¹: 27, 40, 65, 81, 131, 150, 164, 189, 219, 242, 326, 360, 374, 419, 426, 467, 514, 518, 622, 624, 666, 702, 764, 788, 831, 858, 899, 919, 954, 978, 997, 1014, 1023, 1044, 1056, 1100, 1120, 1168, 1171, 1186, 1194, 1220, 1246, 1274, 1286, 1328, 1328, 1358, 1366, 1414, 1457, 1486, 1492, 1498, 1504, 1508, 1536, 1638, 1653, 1800, 3028, 3049, 3070, 3086, 3155, 3184, 3187, 3191, 3204, 3212, 3219, 3752
Zero-point energy: 131.7 kcal/mol
Entropy at 298.15 K (vibrations below 60 cm^-1 counted as 60): 485.4 J/(mol K)
Rotational constants (GHz): 1.316, 0.356, 0.330

26
C10H12O4
C 2.2669 -2.8184 1.1262
O 0.8745 -2.5900 0.8639
C 0.5503 -2.5725 -0.4271
O 1.3175 -2.7726 -1.3336
C -0.9186 -2.2575 -0.6406
O -1.2267 -2.3427 -2.0025
C -1.2336 -0.8836 -0.0779
O -0.2676 0.0053 -0.6019
C -0.3528 1.3148 -0.2364
C -1.3168 1.8241 0.6275
C -1.3028 3.1841 0.9382
C -0.3447 4.0282 0.3992
C 0.6146 3.5051 -0.4672
C 0.6136 2.1579 -0.7864
H 2.3648 -2.8005 2.2047
H 2.8628 -2.0325 0.6705
H 2.5706 -3.7812 0.7254
H -1.5100 -2.9916 -0.0870
H -0.3845 -2.4033 -2.4702
H -1.1827 -0.9067 1.0133
H -2.2379 -0.5964 -0.3962
H -2.0734 1.1869 1.0586
H -2.0547 3.5761 1.6085
H -0.3426 5.0798 0.6455
H 1.3662 4.1520 -0.8973
H 1.3475 1.7350 -1.4573